Heats of reaction, computed (gas phase, 298.15 K, machine-learned potential, ±0.02 eV):

reaction: type | ΔH (eV) | Gibbs energy of reaction (eV)
- CCCC(O)C(O)Br -> CCCC(=O)C(O)Br + [H][H]: loss of hydrogen from the alcohol | 0.691 | 0.304